Computed enthalpies of isomers of C9H7NS (isolated molecules, 298.15 K, ±0.2 kcal/mol):

isomer: relative enthalpy (kcal/mol)
- N#Cc1ccc(/C=C/S)cc1: 0.0
- N#Cc1ccc(/C=C\S)cc1: 0.7